## Conformers of NN[C@H](/C=C/c1ccc2ccnnc2c1)OC(=O)c1ccco1 (calculated, isolated molecules, atoms numbered as in the SMILES, hydrogens last, ±0.1 kcal/mol)

conformer: shape | relative energy (kcal/mol)
1: H24-N1-N2-C3 -84°; N1-N2-C3-C4 66°; N2-C3-C4-C5 -125°; C4-C5-C6-C7 -156°; N2-C3-O16-C17 -75° | 0.00
2: H24-N1-N2-C3 158°; N1-N2-C3-C4 -176°; N2-C3-C4-C5 -114°; C4-C5-C6-C7 6°; N2-C3-O16-C17 -149° | 0.34
3: H24-N1-N2-C3 158°; N1-N2-C3-C4 -175°; N2-C3-C4-C5 17°; C4-C5-C6-C7 4°; N2-C3-O16-C17 -157° | 0.36
4: H24-N1-N2-C3 86°; N1-N2-C3-C4 66°; N2-C3-C4-C5 18°; C4-C5-C6-C7 -1°; N2-C3-O16-C17 -69° | 1.07
5: H24-N1-N2-C3 -83°; N1-N2-C3-C4 68°; N2-C3-C4-C5 -120°; C4-C5-C6-C7 -159°; N2-C3-O16-C17 -146° | 1.44